Computed electron affinities of radicals (gas phase, 298.15 K, from a machine-learned potential, ±0.5 kcal/mol):

radical	anion	electron affinity (kcal/mol)
C=C(C)C[C](N)C#N	C=C(C)C[C-](N)C#N	23.0
C=C(C)CC([NH])C#N	C=C(C)CC([NH-])C#N	41.6
[CH2]C(=O)OCSCC=C	C=CCSCOC([CH2-])=O	49.6
[O]C(=O)CC=CCBr	O=C([O-])CC=CCBr	85.8